**Calculated conformers (gas phase, atoms numbered as in the SMILES, hydrogens last, from a machine-learned potential, ±0.4 kJ/mol)**

C[C@H]1CCC[C@H]2CCC[C@H](N(C)C)[C@H]21:

conformer: shape | energy above the lowest (kJ/mol)
1: C9-C10-N11-C12 73°; C1 on C2 equatorial; C7 on C6 equatorial; C10 on C14 axial; C5 on C6 axial; N11 on C10 equatorial; C2 on C14 equatorial | 0.0
2: C9-C10-N11-C12 165° | 22.1
3: C9-C10-N11-C12 -49° | 26.8

C[C@H]1CCC[C@H]2CCC[C@@H](N(C)C)[C@@H]21:

conformer: shape; energy above the lowest (kJ/mol)
1: C9-C10-N11-C12 -76°; 0.0
2: C9-C10-N11-C12 52°; 4.9
3: C9-C10-N11-C12 84°; 16.2
4: C9-C10-N11-C12 -73°; 18.7